Interaction energies (computed, isolated molecules, molecules kept rigid in the shapes that they have in contact, zero with the same shapes far apart, ±0.1 kcal/mol):

COCC(N)=O and water, O, O···H:

| distance (Å) | interaction energy (kcal/mol) |
| --- | --- |
| 1.46 | -3.8 |
| 1.66 | -9.3 |
| 1.86 | -10.5 |
| 2.06 | -9.8 |
| 2.26 | -8.5 |
| 2.56 | -6.4 |
| 2.86 | -4.7 |
| 3.36 | -2.7 |
| 3.86 | -1.6 |
| 4.86 | -0.7 |
| 5.86 | -0.4 |
| 7.86 | -0.2 |

C1CC1[C@@H]1CS1 and 2-pyridone, O=c1cccc[nH]1, S···H:

| distance (Å) | interaction energy (kcal/mol) |
| --- | --- |
| 1.99 | -4.5 |
| 2.19 | -8.9 |
| 2.39 | -10.0 |
| 2.59 | -9.4 |
| 2.79 | -8.3 |
| 3.09 | -6.4 |
| 3.39 | -4.9 |
| 3.89 | -3.1 |
| 4.39 | -2.0 |
| 5.39 | -0.9 |
| 6.39 | -0.5 |
| 8.39 | -0.2 |

NC1CCCC1 and ethane, CC, C···C:

| distance (Å) | interaction energy (kcal/mol) |
| --- | --- |
| 3.52 | -0.7 |
| 3.72 | -1.7 |
| 3.92 | -2.0 |
| 4.12 | -1.8 |
| 4.32 | -1.6 |
| 4.62 | -1.2 |
| 4.92 | -0.8 |
| 5.42 | -0.5 |
| 5.92 | -0.3 |
| 6.92 | -0.1 |
| 7.92 | -0.1 |
| 9.92 | 0.0 |

uracil, O=c1cc[nH]c(=O)[nH]1 and hydrazine, NN, H···N:

| distance (Å) | interaction energy (kcal/mol) |
| --- | --- |
| 1.48 | -5.4 |
| 1.68 | -12.1 |
| 1.88 | -13.6 |
| 2.08 | -12.8 |
| 2.28 | -11.1 |
| 2.58 | -8.5 |
| 2.88 | -6.3 |
| 3.38 | -3.8 |
| 3.88 | -2.3 |
| 4.88 | -1.0 |
| 5.88 | -0.5 |
| 7.88 | -0.2 |

CC(=O)NCP and methanol, CO, O···H:

| distance (Å) | interaction energy (kcal/mol) |
| --- | --- |
| 1.47 | -3.0 |
| 1.67 | -7.4 |
| 1.87 | -8.3 |
| 2.07 | -7.8 |
| 2.27 | -6.8 |
| 2.57 | -5.2 |
| 2.87 | -3.9 |
| 3.37 | -2.3 |
| 3.87 | -1.4 |
| 4.87 | -0.6 |
| 5.87 | -0.3 |
| 7.87 | -0.1 |

C/N=C/CSC and hydrogen fluoride, F, N···H:

| distance (Å) | interaction energy (kcal/mol) |
| --- | --- |
| 1.26 | -3.0 |
| 1.46 | -12.2 |
| 1.66 | -14.1 |
| 1.86 | -13.1 |
| 2.06 | -11.3 |
| 2.36 | -8.3 |
| 2.66 | -6.0 |
| 3.16 | -3.5 |
| 3.66 | -2.1 |
| 4.66 | -0.9 |
| 5.66 | -0.4 |
| 7.66 | -0.1 |